## Calculated conformers (isolated molecules, atoms numbered as in the SMILES, hydrogens last, ±0.4 kJ/mol)

### CC(C)[C@@H]1CCC[C@@H]1S(C)(=O)=O

conformer	shape	ΔE (kJ/mol)
1	C1-C2-C4-C5 -177°; C7-C8-S9-C10 62°	0.0
2	C1-C2-C4-C5 -51°; C7-C8-S9-C10 162°	2.9
3	C1-C2-C4-C5 50°; C7-C8-S9-C10 67°	6.6
4	C1-C2-C4-C5 -173°; C7-C8-S9-C10 -66°	6.8
5	C1-C2-C4-C5 -89°; C7-C8-S9-C10 63°	12.1

### CC(C)[C@@H]1CCC[C@H]1S(C)(=O)=O

conformer	shape	ΔE (kJ/mol)
1	C1-C2-C4-C5 -179°; C7-C8-S9-C10 -70°	0.0
2	C1-C2-C4-C5 -65°; C7-C8-S9-C10 179°	2.8
3	C1-C2-C4-C5 179°; C7-C8-S9-C10 -60°	3.6
4	C1-C2-C4-C5 67°; C7-C8-S9-C10 -70°	3.6
5	C1-C2-C4-C5 67°; C7-C8-S9-C10 -174°	5.9

### C[C@@H]1CCC[C@H]1C#N

conformer	shape	ΔE (kJ/mol)
1	differs in other angles	0.0
2	differs in other angles	4.5

### C[C@@H]1CCC[C@@H]1C(C)(C)C

conformer	shape	ΔE (kJ/mol)
1	C5-C6-C7-C8 69°	0.0
2	C5-C6-C7-C8 56°	10.5